Tautomeric equilibria, computed (gas phase, 298.15 K, machine-learned potential, ±0.8 kcal/mol):

tautomer A	tautomer B	ΔH (A to B) (kcal/mol)	ΔG (A to B) (kcal/mol)	B at equilibrium (%)
CS(=O)(=O)CC(O)=Nc1cccc(S(C)(=O)=O)c1	CS(=O)(=O)CC(=O)Nc1cccc(S(C)(=O)=O)c1	-12.0	-12.3	>99
CS(=O)(=O)C=C(O)Nc1cccc(S(C)(=O)=O)c1	CS(=O)(=O)CC(=O)Nc1cccc(S(C)(=O)=O)c1	-14.4	-14.9	>99